# Computed conformers (isolated molecules, atoms numbered as in the SMILES, hydrogens last, machine-learned potential, ±0.4 kJ/mol)

## CCO[C@@H]1SCN[C@@H]2C[C@@H](Cl)NC[C@@H]12

| conformer | shape | ΔE (kJ/mol) |
| --- | --- | --- |
| 1 | C1-C2-O3-C4 -178°; C2-O3-C4-S5 -73°; O3 on C4 equatorial; C9 on C8 equatorial; C13 on C14 equatorial; N7 on C8 equatorial; Cl11 on C10 axial; C4 on C14 equatorial | 0.00 |
| 2 | C1-C2-O3-C4 -86°; C2-O3-C4-S5 -81°; O3 on C4 equatorial; C9 on C8 equatorial; C13 on C14 equatorial; N7 on C8 equatorial; Cl11 on C10 axial; C4 on C14 equatorial | 4.18 |
| 3 | C1-C2-O3-C4 112°; C2-O3-C4-S5 -70°; O3 on C4 equatorial; C9 on C8 equatorial; C13 on C14 equatorial; N7 on C8 equatorial; Cl11 on C10 axial; C4 on C14 equatorial | 6.23 |
| 4 | C1-C2-O3-C4 71°; C2-O3-C4-S5 -103°; O3 on C4 equatorial; C9 on C8 equatorial; C13 on C14 equatorial; N7 on C8 equatorial; Cl11 on C10 axial; C4 on C14 equatorial | 8.72 |

## CO[C@H]1CC[C@H](CCO)CC1

| conformer | shape | ΔE (kJ/mol) |
| --- | --- | --- |
| 1 | C1-O2-C3-C4 164°; C5-C6-C7-C8 63°; C6-C7-C8-O9 175°; C7-C8-O9-H25 178°; O2 on C3 equatorial; C7 on C6 equatorial | 0.00 |
| 2 | C1-O2-C3-C4 75°; C5-C6-C7-C8 175°; C6-C7-C8-O9 75°; C7-C8-O9-H25 62°; O2 on C3 equatorial; C7 on C6 equatorial | 3.23 |
| 3 | C1-O2-C3-C4 168°; C5-C6-C7-C8 -46°; C6-C7-C8-O9 -62°; C7-C8-O9-H25 -176°; O2 on C3 equatorial; C7 on C6 equatorial | 4.59 |
| 4 | C1-O2-C3-C4 69°; C5-C6-C7-C8 65°; C6-C7-C8-O9 172°; C7-C8-O9-H25 61°; O2 on C3 axial; C7 on C6 axial | 7.41 |
| 5 | C1-O2-C3-C4 -67°; C5-C6-C7-C8 -63°; C6-C7-C8-O9 -178°; C7-C8-O9-H25 -61°; O2 on C3 equatorial; C7 on C6 equatorial | 13.21 |

## O=C(CCO)c1cccc(Cc2ccccc2)c1

| conformer | shape | ΔE (kJ/mol) |
| --- | --- | --- |
| 1 | O1-C2-C3-C4 2°; C2-C3-C4-O5 -64°; C3-C4-O5-H23 67°; O1-C2-C6-C7 -1°; C9-C10-C11-C12 149°; hydrogen bond O5-H···O1 2.16 Å | 0.00 |
| 2 | O1-C2-C3-C4 3°; C2-C3-C4-O5 -64°; C3-C4-O5-H23 66°; O1-C2-C6-C7 -1°; C9-C10-C11-C12 133°; hydrogen bond O5-H···O1 2.14 Å | 0.28 |
| 3 | O1-C2-C3-C4 -3°; C2-C3-C4-O5 63°; C3-C4-O5-H23 -67°; O1-C2-C6-C7 1°; C9-C10-C11-C12 126°; hydrogen bond O5-H···O1 2.13 Å | 0.74 |
| 4 | O1-C2-C3-C4 -5°; C2-C3-C4-O5 64°; C3-C4-O5-H23 -66°; O1-C2-C6-C7 -175°; C9-C10-C11-C12 -65°; hydrogen bond O5-H···O1 2.14 Å | 0.92 |
| 5 | O1-C2-C3-C4 1°; C2-C3-C4-O5 179°; C3-C4-O5-H23 180°; O1-C2-C6-C7 -2°; C9-C10-C11-C12 122° | 11.34 |

## COc1cc2cccc(OCC[P@@](C)n3ncnn3)c2cc1S

| conformer | shape | ΔE (kJ/mol) |
| --- | --- | --- |
| 1 | C1-O2-C3-C4 0°; C8-C9-O10-C11 6°; C9-O10-C11-C12 180°; O10-C11-C12-P13 -60°; C11-C12-P13-C14 -18° | 0.00 |
| 2 | C1-O2-C3-C4 0°; C8-C9-O10-C11 -7°; C9-O10-C11-C12 -75°; O10-C11-C12-P13 -55°; C11-C12-P13-C14 91° | 2.32 |
| 3 | C1-O2-C3-C4 2°; C8-C9-O10-C11 -6°; C9-O10-C11-C12 -75°; O10-C11-C12-P13 -55°; C11-C12-P13-C14 90° | 3.59 |
| 4 | C1-O2-C3-C4 88°; C8-C9-O10-C11 5°; C9-O10-C11-C12 -179°; O10-C11-C12-P13 73°; C11-C12-P13-C14 -178° | 5.06 |
| 5 | C1-O2-C3-C4 1°; C8-C9-O10-C11 8°; C9-O10-C11-C12 76°; O10-C11-C12-P13 -169°; C11-C12-P13-C14 -166° | 8.61 |